**Electron affinities of radicals (calculated, gas phase, 298.15 K, machine-learned potential, ±0.018 eV)**

radical           anion              electron affinity (eV)
[CH2]S(=O)(=O)CF  [CH2-]S(=O)(=O)CF  2.582
CS(=O)(=O)[CH]F   CS(=O)(=O)[CH-]F   2.104